# Acidities of CC(=O)c1ccncc1C=O, computed (gas phase, 298.15 K, ±0.5 kcal/mol)

ion formed: atom, deprotonation enthalpy (kcal/mol)
[CH2-]C(=O)c1ccncc1C=O: C, 346.1